Computed bond dissociation enthalpies (isolated molecules, 298.15 K, from a machine-learned potential, ±2 kJ/mol)

CC(=O)C[SiH2]OCc1cccs1:

bond: radicals formed | bond dissociation enthalpy (kJ/mol)
- C-C: methyl radical, [CH3] + O=[C]C[SiH2]OCc1cccs1 | 356.1
- C-C: acetyl radical, C[C]=O + [CH2][SiH2]OCc1cccs1 | 351.6
- C-Si: [CH2]C(C)=O + [SiH2]OCc1cccs1 | 365.9
- O-Si: CC(=O)C[SiH2] + [O]Cc1cccs1 | 494.0
- C-O: CC(=O)C[SiH2][O] + [CH2]c1cccs1 | 345.6
- C-C: [CH2]O[SiH2]CC(C)=O + [c]1cccs1 | 444.4
- C-H: [CH2]C(=O)C[SiH2]OCc1cccs1 + hydrogen atom, [H] | 409.9
- C-H: CC(=O)[CH][SiH2]OCc1cccs1 + hydrogen atom, [H] | 397.7
- Si-H: CC(=O)C[SiH]OCc1cccs1 + hydrogen atom, [H] | 393.0
- C-H: CC(=O)C[SiH2]O[CH]c1cccs1 + hydrogen atom, [H] | 348.5
- C-H: CC(=O)C[SiH2]OCc1[c]ccs1 + hydrogen atom, [H] | 484.9
- C-H: CC(=O)C[SiH2]OCc1c[c]cs1 + hydrogen atom, [H] | 482.9
- C-H: CC(=O)C[SiH2]OCc1cc[c]s1 + hydrogen atom, [H] | 491.5

CSCC(O)=CNC(C)=O:

- C-S: methyl radical, [CH3] + CC(=O)NC=C(O)C[S] | 316.7
- C-S: C[S] + [CH2]C(O)=CNC(C)=O | 247.7
- C-C: [CH2]SC + CC(=O)NC=[C]O | 396.6
- C-O: CSC[C]=CNC(C)=O + hydroxyl radical, [OH] | 466.6
- C-N: [CH]=C(O)CSC + CC([NH])=O | 477.0
- C-N: CSCC(O)=C[NH] + acetyl radical, C[C]=O | 317.2
- C-C: CSCC(O)=CN[C]=O + methyl radical, [CH3] | 373.8
- C-H: [CH2]SCC(O)=CNC(C)=O + hydrogen atom, [H] | 398.0
- C-H: CS[CH]C(O)=CNC(C)=O + hydrogen atom, [H] | 341.8
- O-H: CSCC([O])=CNC(C)=O + hydrogen atom, [H] | 314.3
- C-H: CSCC(O)=[C]NC(C)=O + hydrogen atom, [H] | 469.8
- N-H: CSCC(O)=C[N]C(C)=O + hydrogen atom, [H] | 363.5
- C-H: [CH2]C(=O)NC=C(O)CSC + hydrogen atom, [H] | 409.1

CSC1CC(CN)CCC1=O:

- C-S: methyl radical, [CH3] + NCC1CCC(=O)C([S])C1 | 316.1
- C-S: C[S] + NCC1C[CH]C(=O)CC1 | 272.9
- C-C: CSC1C[CH]CCC1=O + [CH2]N | 343.7
- C-N: [CH2]C1CCC(=O)C(SC)C1 + amino radical, [NH2] | 359.5
- C-H: [CH2]SC1CC(CN)CCC1=O + hydrogen atom, [H] | 394.9
- C-H: CS[C]1CC(CN)CCC1=O + hydrogen atom, [H] | 350.5
- C-H: CSC1[CH]C(CN)CCC1=O + hydrogen atom, [H] | 408.3
- C-H: CSC1C[C](CN)CCC1=O + hydrogen atom, [H] | 408.5
- C-H: CSC1CC([CH]N)CCC1=O + hydrogen atom, [H] | 385.3
- N-H: CSC1CC(C[NH])CCC1=O + hydrogen atom, [H] | 416.8
- C-H: CSC1CC(CN)[CH]CC1=O + hydrogen atom, [H] | 413.1
- C-H: CSC1CC(CN)C[CH]C1=O + hydrogen atom, [H] | 382.4

CC1CC1S(C)(=O)=O:

- C-C: methyl radical, [CH3] + CS(=O)(=O)C1[CH]C1 | 418.8
- C-S: CC1[CH]C1 + C[S](=O)=O | 346.0
- C-S: CC1CC1[S](=O)=O + methyl radical, [CH3] | 304.4
- C-H: [CH2]C1CC1S(C)(=O)=O + hydrogen atom, [H] | 415.2
- C-H: C[C]1CC1S(C)(=O)=O + hydrogen atom, [H] | 444.0
- C-H: CC1[CH]C1S(C)(=O)=O + hydrogen atom, [H] | 458.3
- C-H: CC1C[C]1S(C)(=O)=O + hydrogen atom, [H] | 456.3
- C-H: [CH2]S(=O)(=O)C1CC1C + hydrogen atom, [H] | 436.9

NC(=O)c1ncno1:

- C-N: amino radical, [NH2] + O=[C]c1ncno1 | 439.3
- C-C: N[C]=O + [c]1ncno1 | 441.6
- N-H: [NH]C(=O)c1ncno1 + hydrogen atom, [H] | 489.4
- C-H: NC(=O)c1n[c]no1 + hydrogen atom, [H] | 500.3

C#Cc1ncccc1OC(C)=O:

- C-C: [C]#C + CC(=O)Oc1[c]nccc1 | 559.8
- C-O: C#Cc1[c]cccn1 + CC([O])=O | 419.4
- C-O: C#Cc1ncccc1[O] + acetyl radical, C[C]=O | 319.5
- C-C: C#Cc1ncccc1O[C]=O + methyl radical, [CH3] | 395.8
- C-H: [C]#Cc1ncccc1OC(C)=O + hydrogen atom, [H] | 552.7
- C-H: C#Cc1n[c]ccc1OC(C)=O + hydrogen atom, [H] | 452.5
- C-H: C#Cc1nc[c]cc1OC(C)=O + hydrogen atom, [H] | 474.9
- C-H: C#Cc1ncc[c]c1OC(C)=O + hydrogen atom, [H] | 478.9
- C-H: C#Cc1ncccc1OC([CH2])=O + hydrogen atom, [H] | 413.4

Fc1ccc2nc[nH]c2c1:

- C-F: fluorine atom, [F] + [c]1ccc2nc[nH]c2c1 | 528.3
- C-H: Fc1[c]cc2nc[nH]c2c1 + hydrogen atom, [H] | 483.1
- C-H: Fc1c[c]c2nc[nH]c2c1 + hydrogen atom, [H] | 480.7
- C-H: Fc1ccc2n[c][nH]c2c1 + hydrogen atom, [H] | 485.2
- N-H: Fc1ccc2c(c1)[N]C=N2 + hydrogen atom, [H] | 424.0
- C-H: Fc1[c]c2[nH]cnc2cc1 + hydrogen atom, [H] | 485.3

COC(=O)c1cc(NC(C)=O)cc(OC(C)=O)n1:

- C-O: methyl radical, [CH3] + CC(=O)Nc1cc(OC(C)=O)nc(C([O])=O)c1 | 368.3
- C-O: methoxy radical, C[O] + CC(=O)Nc1cc([C]=O)nc(OC(C)=O)c1 | 422.9
- C-C: CO[C]=O + CC(=O)Nc1c[c]nc(OC(C)=O)c1 | 425.9
- C-N: COC(=O)c1c[c]cc(OC(C)=O)n1 + CC([NH])=O | 468.4
- C-N: COC(=O)c1cc([NH])cc(OC(C)=O)n1 + acetyl radical, C[C]=O | 368.9
- C-C: COC(=O)c1cc(N[C]=O)cc(OC(C)=O)n1 + methyl radical, [CH3] | 373.0
- C-O: COC(=O)c1cc(NC(C)=O)c[c]n1 + CC([O])=O | 413.5
- C-O: COC(=O)c1cc(NC(C)=O)cc([O])n1 + acetyl radical, C[C]=O | 346.4
- C-C: COC(=O)c1cc(NC(C)=O)cc(O[C]=O)n1 + methyl radical, [CH3] | 387.4
- C-H: [CH2]OC(=O)c1cc(NC(C)=O)cc(OC(C)=O)n1 + hydrogen atom, [H] | 414.9
- C-H: COC(=O)c1[c]c(NC(C)=O)cc(OC(C)=O)n1 + hydrogen atom, [H] | 485.6
- N-H: COC(=O)c1cc([N]C(C)=O)cc(OC(C)=O)n1 + hydrogen atom, [H] | 428.7
- C-H: [CH2]C(=O)Nc1cc(OC(C)=O)nc(C(=O)OC)c1 + hydrogen atom, [H] | 410.2
- C-H: COC(=O)c1cc(NC(C)=O)[c]c(OC(C)=O)n1 + hydrogen atom, [H] | 481.0
- C-H: [CH2]C(=O)Oc1cc(NC(C)=O)cc(C(=O)OC)n1 + hydrogen atom, [H] | 413.3